Proton affinities (computed, isolated molecules, 298.15 K, from a machine-learned potential, ±2 kJ/mol)

O=[N+]([O-])C1CCN(Cl)C1

ion formed	atom	proton affinity (kJ/mol)
O=[N+]([O-])C1CC[NH+](Cl)C1	N	865

O=[N+]([O-])C1CCN([N+](=O)[O-])C1

ion formed	atom	proton affinity (kJ/mol)
O=[N+]([O-])C1CC[NH+]([N+](=O)[O-])C1	N	801

O=[N+]([O-])C1CCN(c2ccccc2)C1

ion formed	atom	proton affinity (kJ/mol)
O=[N+]([O-])C1CC[NH+](c2ccccc2)C1	N	926

O=[N+]([O-])C1CCNC1

ion formed	atom	proton affinity (kJ/mol)
O=[N+]([O-])C1CC[NH2+]C1	N	918

O=[N+]([O-])N1CCC(Br)C1

ion formed	atom	proton affinity (kJ/mol)
O=[N+]([O-])[NH+]1CCC(Br)C1	N	813

O=[N+]([O-])N1CCC(C(F)(F)F)C1

ion formed	atom	proton affinity (kJ/mol)
O=[N+]([O-])[NH+]1CCC(C(F)(F)F)C1	N	804